Calculated positions (Å), relaxed positions (Å), forces (eV/Å, ±0.009) and work on the way back, half of force times distance (eV), distorted molecules. Atoms in the order of the SMILES, hydrogens last

# COC[C@H]1C=C[C@@H](C)C=C1

atom,x (Å),y (Å),z (Å),x0 (Å),y0 (Å),z0 (Å),Fx (eV/Å),Fy (eV/Å),Fz (eV/Å),work (eV)
C1,0.615,0.047,-3.830,0.633,0.081,-3.787,0.349,0.097,2.936,0.068
O2,0.380,-0.744,-2.638,0.369,-0.694,-2.641,-1.122,0.354,-1.327,0.017
C3,0.844,-0.103,-1.497,0.923,-0.112,-1.484,4.167,-4.066,-0.095,0.182
C4,0.471,-0.930,-0.258,0.538,-0.962,-0.277,1.576,-2.915,-2.067,0.119
C5,1.257,-0.520,0.912,1.287,-0.500,0.936,-1.172,1.319,1.408,0.013
C6,0.651,-0.031,2.021,0.700,-0.083,2.057,3.511,-1.239,-0.165,0.115
C7,-0.762,-0.075,2.204,-0.785,-0.008,2.252,-2.471,2.565,3.955,0.209
C8,-1.246,1.404,2.638,-1.214,1.426,2.583,0.477,-0.442,-2.125,0.061
C9,-1.552,-0.529,1.115,-1.528,-0.523,1.056,1.807,-1.698,-4.583,0.152
C10,-0.986,-0.956,-0.068,-0.946,-0.947,-0.066,-1.285,0.703,1.916,-0.021
H11,0.238,-0.455,-4.660,0.235,-0.455,-4.643,-0.526,-0.797,-1.230,-0.010
H12,1.657,0.240,-3.855,1.709,0.228,-3.923,1.330,-0.216,-0.609,0.057
H13,0.215,1.029,-3.699,0.153,1.062,-3.719,-0.925,0.610,-0.105,0.040
H14,2.028,-0.149,-1.604,2.016,-0.063,-1.577,-1.935,0.597,0.544,0.045
H15,0.541,0.847,-1.356,0.549,0.911,-1.352,-1.202,3.460,0.064,0.106
H16,0.871,-2.035,-0.537,0.852,-1.983,-0.522,-1.007,2.079,0.420,0.067
H17,2.320,-0.502,0.862,2.369,-0.516,0.878,0.622,-0.089,-0.226,0.014
H18,1.335,0.248,2.866,1.314,0.235,2.892,-1.014,-0.083,-0.736,0.002
H19,-1.095,-0.628,3.112,-1.048,-0.629,3.116,0.695,-0.144,-0.342,0.016
H20,-0.962,2.070,1.792,-0.977,2.090,1.753,-0.267,-0.269,0.457,-0.010
H21,-0.720,1.777,3.497,-0.697,1.788,3.472,-0.001,-0.098,0.595,-0.008
H22,-2.329,1.434,2.722,-2.288,1.476,2.768,0.035,0.025,0.341,0.009
H23,-2.582,-0.613,1.098,-2.610,-0.530,1.126,-1.995,0.204,0.762,0.047
H24,-1.634,-1.279,-0.884,-1.552,-1.290,-0.895,0.355,0.042,0.209,0.013

Sum of the work: 1.303 eV. Energy above the relaxed shape: 1.318 eV

# C=C(C)[C@@H](COC(C)=O)N=O

atom,x (Å),y (Å),z (Å),x0 (Å),y0 (Å),z0 (Å),Fx (eV/Å),Fy (eV/Å),Fz (eV/Å),work (eV)
C1,1.399,2.540,-0.307,1.391,2.564,-0.172,7.071,2.991,8.204,0.561
C2,0.639,1.724,-0.790,0.673,1.672,-0.856,-5.763,-8.534,-6.850,0.350
C3,-0.049,1.799,-2.249,-0.017,2.003,-2.147,-2.523,7.124,8.141,1.101
C4,0.428,0.256,-0.455,0.545,0.267,-0.333,3.877,1.415,6.845,0.652
C5,-1.020,-0.074,-0.182,-0.908,-0.170,-0.197,4.705,-4.442,0.038,0.476
O6,-0.860,-1.513,0.368,-0.988,-1.493,0.339,-1.638,0.705,-4.000,0.170
C7,-0.812,-1.675,1.624,-0.834,-1.585,1.679,0.592,9.376,2.716,0.490
C8,-0.798,-2.895,2.172,-0.835,-3.016,2.119,-1.797,-10.252,1.406,0.616
O9,-0.701,-0.641,2.332,-0.698,-0.628,2.395,-0.455,-1.492,-0.367,-0.022
N10,1.243,-0.527,-1.303,1.167,-0.667,-1.328,0.768,-1.387,-4.221,0.121
O11,1.937,-1.460,-0.928,1.943,-1.441,-0.826,-1.295,1.183,1.116,0.064
H12,2.156,2.178,0.767,1.882,2.300,0.754,-2.525,1.076,-3.202,0.432
H13,1.425,3.570,-0.435,1.497,3.580,-0.526,0.347,1.527,-0.899,0.061
H14,0.338,2.806,-2.313,0.241,3.009,-2.469,-0.893,0.911,-1.529,0.255
H15,0.438,1.296,-2.887,0.267,1.299,-2.930,2.590,-4.591,-4.549,-0.131
H16,-1.122,1.848,-1.968,-1.101,1.949,-2.041,0.568,-0.553,-1.507,0.033
H17,1.102,0.129,0.530,1.059,0.150,0.620,-2.047,0.137,-0.947,0.003
H18,-1.392,-0.307,-1.103,-1.387,-0.231,-1.171,-2.037,-0.228,-2.089,0.057
H19,-1.430,0.641,0.412,-1.437,0.530,0.445,-1.498,1.358,1.835,-0.040
H20,0.098,-3.484,1.723,0.116,-3.464,1.832,-1.161,0.867,1.279,0.068
H21,-1.011,-3.074,3.324,-0.948,-3.063,3.195,1.052,1.003,-2.621,0.208
H22,-1.695,-3.587,1.646,-1.628,-3.568,1.620,2.062,1.807,1.203,0.071

Sum of the work: 5.598 eV. Energy above the relaxed shape: 6.065 eV

# OCC[C@H]1CC[C@H](CCO)CC1

atom,x (Å),y (Å),z (Å),x0 (Å),y0 (Å),z0 (Å),Fx (eV/Å),Fy (eV/Å),Fz (eV/Å),work (eV)
O1,4.843,-0.551,1.640,4.813,-0.546,1.715,-2.225,1.571,1.280,0.085
C2,3.793,-0.602,0.659,3.790,-0.597,0.726,-0.059,-2.972,4.162,0.132
C3,2.606,-0.024,1.328,2.557,0.053,1.313,-0.608,5.360,-2.659,0.241
C4,1.400,0.171,0.360,1.403,0.201,0.328,-0.945,-0.581,1.461,-0.034
C5,0.852,-1.166,-0.113,0.869,-1.141,-0.168,-1.373,1.218,-1.300,0.039
C6,-0.341,-0.989,-1.115,-0.315,-0.964,-1.111,1.518,2.070,-0.264,0.045
C7,-1.464,-0.205,-0.520,-1.450,-0.165,-0.476,-0.119,0.062,5.074,0.112
C8,-2.588,-0.042,-1.459,-2.602,-0.013,-1.465,-1.874,1.138,-0.425,0.031
C9,-3.857,0.697,-0.964,-3.824,0.684,-0.910,3.097,0.501,2.689,0.120
O10,-4.264,-0.092,0.143,-4.290,-0.064,0.207,-2.482,1.131,1.695,0.102
C11,-0.960,1.173,0.053,-0.918,1.177,0.017,0.527,-0.796,-1.844,0.043
C12,0.240,1.045,0.942,0.266,1.000,0.961,-0.078,-3.517,0.697,0.085
H13,5.612,-0.999,1.434,5.591,-0.984,1.369,1.966,-1.460,-1.141,0.005
H14,3.558,-1.656,0.465,3.587,-1.633,0.445,0.271,0.173,-0.526,0.011
H15,4.122,-0.094,-0.137,4.099,-0.055,-0.174,0.665,1.832,-3.340,0.090
H16,2.829,1.035,1.754,2.846,1.038,1.686,0.069,-1.555,-0.834,0.027
H17,2.200,-0.478,2.116,2.228,-0.529,2.179,-0.828,-2.668,3.254,0.159
H18,1.734,0.652,-0.492,1.762,0.765,-0.545,0.868,1.212,-1.918,0.131
H19,1.590,-1.701,-0.638,1.656,-1.706,-0.672,1.131,-0.770,-0.552,0.049
H20,0.530,-1.769,0.700,0.559,-1.734,0.700,-0.383,-0.545,0.915,-0.015
H21,-0.028,-0.370,-2.040,0.020,-0.441,-2.015,-0.027,-1.205,1.115,0.056
H22,-0.713,-1.930,-1.414,-0.687,-1.939,-1.435,-0.247,-1.138,-0.602,0.008
H23,-1.765,-0.797,0.522,-1.819,-0.722,0.390,0.218,1.170,-2.629,0.212
H24,-2.917,-0.987,-1.825,-2.902,-1.003,-1.818,-0.175,-0.862,-0.390,0.004
H25,-2.232,0.538,-2.287,-2.257,0.546,-2.340,0.370,0.247,-0.849,0.019
H26,-4.646,0.778,-1.615,-4.595,0.738,-1.683,-1.499,0.001,-2.137,0.034
H27,-3.573,1.757,-0.643,-3.579,1.706,-0.610,-0.336,-1.215,-0.279,0.027
H28,-5.083,0.334,0.580,-5.065,0.372,0.562,2.095,-1.072,-1.160,0.009
H29,-0.659,1.776,-0.802,-0.606,1.773,-0.849,-0.045,0.204,-0.390,0.008
H30,-1.716,1.742,0.550,-1.706,1.738,0.524,-0.691,0.049,0.372,-0.008
H31,0.596,1.976,1.222,0.638,1.974,1.287,0.710,1.808,0.712,0.036
H32,-0.135,0.484,1.837,-0.069,0.474,1.862,0.488,0.609,-0.188,0.011

Sum of the work: 1.876 eV. Energy above the relaxed shape: 1.892 eV